**Conformers, computed (gas phase, atoms numbered as in the SMILES, hydrogens last, ±0.004 eV)**

NCc1cnnn1/C=C/[C@H](F)[C@@H](Cl)Oc1nsc(F)c1N:

conformer	shape	ΔE (eV)
1	H22-N1-C2-C3 179°; N1-C2-C3-C4 119°; N6-N7-C8-C9 5°; C8-C9-C10-F11 -2°; C9-C10-C12-Cl13 -72°	0.000
2	H22-N1-C2-C3 -172°; N1-C2-C3-C4 131°; N6-N7-C8-C9 4°; C8-C9-C10-F11 -141°; C9-C10-C12-Cl13 -175°	0.013
3	H22-N1-C2-C3 -180°; N1-C2-C3-C4 -120°; N6-N7-C8-C9 -10°; C8-C9-C10-F11 7°; C9-C10-C12-Cl13 65°	0.056
4	H22-N1-C2-C3 178°; N1-C2-C3-C4 -107°; N6-N7-C8-C9 164°; C8-C9-C10-F11 -111°; C9-C10-C12-Cl13 62°	0.060
5	H22-N1-C2-C3 174°; N1-C2-C3-C4 -108°; N6-N7-C8-C9 162°; C8-C9-C10-F11 -125°; C9-C10-C12-Cl13 -178°	0.079

NCc1cnnn1/C=C\[C@H](F)[C@H](Cl)Oc1nsc(F)c1N:

conformer	shape	ΔE (eV)
1	H22-N1-C2-C3 65°; N1-C2-C3-C4 -116°; N6-N7-C8-C9 -36°; C8-C9-C10-F11 -128°; C9-C10-C12-Cl13 56°	0.000
2	H22-N1-C2-C3 63°; N1-C2-C3-C4 -118°; N6-N7-C8-C9 -24°; C8-C9-C10-F11 -148°; C9-C10-C12-Cl13 179°	0.032
3	H22-N1-C2-C3 -60°; N1-C2-C3-C4 0°; N6-N7-C8-C9 -8°; C8-C9-C10-F11 -140°; C9-C10-C12-Cl13 53°	0.093
4	H22-N1-C2-C3 69°; N1-C2-C3-C4 9°; N6-N7-C8-C9 -36°; C8-C9-C10-F11 -130°; C9-C10-C12-Cl13 48°	0.133
5	H22-N1-C2-C3 -177°; N1-C2-C3-C4 -95°; N6-N7-C8-C9 -7°; C8-C9-C10-F11 -141°; C9-C10-C12-Cl13 53°	0.137

NCc1cnnn1/C=C\[C@H](F)[C@@H](Cl)Oc1nsc(F)c1N:

conformer	shape	ΔE (eV)
1	H22-N1-C2-C3 -179°; N1-C2-C3-C4 -119°; N6-N7-C8-C9 -25°; C8-C9-C10-F11 -146°; C9-C10-C12-Cl13 58°	0.000
2	H22-N1-C2-C3 63°; N1-C2-C3-C4 -119°; N6-N7-C8-C9 -24°; C8-C9-C10-F11 -147°; C9-C10-C12-Cl13 59°	0.013
3	H22-N1-C2-C3 -178°; N1-C2-C3-C4 -119°; N6-N7-C8-C9 -26°; C8-C9-C10-F11 -148°; C9-C10-C12-Cl13 65°	0.222
4	H22-N1-C2-C3 -49°; N1-C2-C3-C4 -97°; N6-N7-C8-C9 19°; C8-C9-C10-F11 -147°; C9-C10-C12-Cl13 -177°; hydrogen bond N1-H···N16 2.26 Å	0.244
5	H22-N1-C2-C3 -180°; N1-C2-C3-C4 -119°; N6-N7-C8-C9 -17°; C8-C9-C10-F11 -125°; C9-C10-C12-Cl13 -71°	0.286

CC(=O)OCC(Cl)=C=O:

conformer	shape	ΔE (eV)
1	C1-C2-O4-C5 178°; C2-O4-C5-C6 -75°; O4-C5-C6-Cl7 -79°	0.000
2	C1-C2-O4-C5 180°; C2-O4-C5-C6 -176°; O4-C5-C6-Cl7 71°	0.073
3	C1-C2-O4-C5 177°; C2-O4-C5-C6 180°; O4-C5-C6-Cl7 71°	0.073
4	C1-C2-O4-C5 -179°; C2-O4-C5-C6 -175°; O4-C5-C6-Cl7 72°	0.076
5	C1-C2-O4-C5 178°; C2-O4-C5-C6 -107°; O4-C5-C6-Cl7 71°	0.093

C=C[C@H](N/C=C/C(C)(C)C)C1CCC1:

conformer	shape	ΔE (eV)
1	C1-C2-C3-N4 -137°; C2-C3-N4-C5 81°; C3-N4-C5-C6 -15°; C5-C6-C7-C8 -5°; C2-C3-C11-C12 -68°	0.000
2	C1-C2-C3-N4 -7°; C2-C3-N4-C5 164°; C3-N4-C5-C6 141°; C5-C6-C7-C8 1°; C2-C3-C11-C12 -61°	0.045
3	C1-C2-C3-N4 -129°; C2-C3-N4-C5 63°; C3-N4-C5-C6 16°; C5-C6-C7-C8 1°; C2-C3-C11-C12 54°	0.068
4	C1-C2-C3-N4 -129°; C2-C3-N4-C5 66°; C3-N4-C5-C6 144°; C5-C6-C7-C8 -118°; C2-C3-C11-C12 52°	0.078
5	C1-C2-C3-N4 -5°; C2-C3-N4-C5 154°; C3-N4-C5-C6 153°; C5-C6-C7-C8 -117°; C2-C3-C11-C12 175°	0.080

CSc1ncccc1C(=O)O:

conformer	shape	ΔE (eV)
1	C1-S2-C3-N4 0°; C7-C8-C9-O10 -180°; C8-C9-O11-H18 -180°	0.000
2	C1-S2-C3-N4 0°; C7-C8-C9-O10 0°; C8-C9-O11-H18 180°	0.054
3	C1-S2-C3-N4 -19°; C7-C8-C9-O10 -22°; C8-C9-O11-H18 4°	0.171